## Acidities (computed, isolated molecules, 298.15 K, from a machine-learned potential, ±2 kJ/mol)

### O=C(O)C12CCOC1(CO)CSCN2

{"ion_formed": "O=C([O-])C12CCOC1(CO)CSCN2", "atom": "O", "deprotonation_enthalpy_kj_per_mol": 1372}
{"ion_formed": "O=C(O)C12CCOC1(C[O-])CSCN2", "atom": "O", "deprotonation_enthalpy_kj_per_mol": 1494}

### CC(C)(C=O)CS

{"ion_formed": "CC(C)(C=O)C[S-]", "atom": "S", "deprotonation_enthalpy_kj_per_mol": 1447}